Calculated imine formation with methylamine with CN by substituent (isolated molecules, 298.15 K, ±0.03 eV)

| substituent | molecule | product | reaction enthalpy (eV) |
| --- | --- | --- | --- |
| 4-fluorophenyl | O=CC(CCO)Cc1ccc(F)cc1 | CN=CC(CCO)Cc1ccc(F)cc1 + O | -0.305 |
| trifluoromethoxy | O=CC(CCO)COC(F)(F)F | CN=CC(CCO)COC(F)(F)F + O | -0.279 |
| cyclobutyl | O=CC(CCO)CC1CCC1 | CN=CC(CCO)CC1CCC1 + O | -0.277 |
| H | CC(C=O)CCO | CN=CC(C)CCO + O | -0.274 |
| cyclopropyl | O=CC(CCO)CC1CC1 | CN=CC(CCO)CC1CC1 + O | -0.242 |
| hydroxy | O=CC(CO)CCO | CN=CC(CO)CCO + O | -0.239 |
| tert-butyl | CC(C)(C)CC(C=O)CCO | CN=CC(CCO)CC(C)(C)C + O | -0.178 |